# Reaction enthalpies from bond strengths (calculated, gas phase, 298.15 K, bond dissociation enthalpies in kcal/mol, ±0.5 kcal/mol)

CCCC=CCOC + N -> CCCC=CCN + CO; broken C-O in CCCC=CCOC 70.5, N-H in N 107.2; formed C-N in CCCC=CCN 70.8, O-H in CO 104.7; ΔH 177.7 - 175.5 = 2.2 kcal/mol

CCCC=CCS + CCl -> CCCC + SCC=CCl; broken C-C in CCCC=CCS 101.3, C-Cl in CCl 83.6; formed C-C in CCCC 89.4, C-Cl in SCC=CCl 95.4; ΔH 184.9 - 184.8 = 0.1 kcal/mol